Bond strengths of CC(=O)CC=COC(C)=O (computed, gas phase, 298.15 K, ±2 kJ/mol):

| bond | radicals formed | bond dissociation enthalpy (kJ/mol) |
| --- | --- | --- |
| C-C | C[C]=O + [CH2]C=COC(C)=O | 283 |
| C-O | CC(=O)CC=C[O] + C[C]=O | 306 |
| C-H | CC(=O)[CH]C=COC(C)=O + [H] | 331 |
| C-C | [CH3] + CC(=O)OC=CC[C]=O | 354 |
| C-C | CC(=O)CC=CO[C]=O + [CH3] | 398 |
| C-H | [CH2]C(=O)CC=COC(C)=O + [H] | 402 |
| C-C | [CH2]C(C)=O + [CH]=COC(C)=O | 408 |
| C-H | [CH2]C(=O)OC=CCC(C)=O + [H] | 413 |
| C-O | [CH]=CCC(C)=O + CC([O])=O | 420 |
| C-H | CC(=O)C[C]=COC(C)=O + [H] | 469 |
| C-H | CC(=O)CC=[C]OC(C)=O + [H] | 473 |